Vibrations, computed (isolated molecules, harmonic)

CS[C@H]1CC[C@]2(NC(C)=O)S[C@H](C#N)CCC[C@@H]12, C13H20N2OS2:

Harmonic vibrations (cm^-1): 33, 61, 63, 76, 83, 94, 103, 124, 145, 158, 171, 188, 204, 224, 244, 263, 282, 298, 327, 349, 388, 389, 442, 449, 462, 502, 523, 558, 577, 601, 644, 661, 687, 704, 744, 772, 810, 832, 889, 897, 921, 945, 956, 976, 980, 987, 1006, 1017, 1023, 1025, 1048, 1061, 1082, 1107, 1126, 1141, 1162, 1207, 1213, 1221, 1231, 1266, 1273, 1283, 1291, 1311, 1324, 1330, 1337, 1347, 1362, 1377, 1382, 1403, 1405, 1408, 1473, 1477, 1491, 1492, 1493, 1494, 1496, 1507, 1511, 1546, 1742, 2276, 3019, 3041, 3045, 3047, 3053, 3058, 3059, 3062, 3067, 3069, 3091, 3094, 3099, 3118, 3130, 3137, 3145, 3149, 3160, 3584
Zero-point energy: 199.8 kcal/mol
Entropy at 298.15 K (vibrations below 60 cm^-1 counted as 60): 593.8 J/(mol K)
Rotational constants (GHz): 0.418, 0.340, 0.257

CC(C)C/N=C/CO, C6H13NO:

Harmonic vibrations (cm^-1): 55, 70, 94, 208, 225, 230, 262, 281, 340, 419, 431, 460, 480, 729, 820, 869, 910, 934, 947, 970, 986, 1069, 1091, 1146, 1162, 1185, 1205, 1261, 1272, 1320, 1334, 1364, 1376, 1401, 1408, 1424, 1474, 1491, 1496, 1502, 1506, 1511, 1519, 1733, 2966, 3003, 3025, 3028, 3030, 3038, 3043, 3068, 3098, 3103, 3114, 3122, 3697
Zero-point energy: 117.7 kcal/mol
Entropy at 298.15 K (vibrations below 60 cm^-1 counted as 60): 403.8 J/(mol K)
Rotational constants (GHz): 4.879, 0.863, 0.830

CC(=O)NCC(=O)N(C)CCCl, C7H13ClN2O2:

Harmonic vibrations (cm^-1): 16, 28, 52, 54, 72, 94, 107, 134, 177, 210, 231, 267, 288, 391, 412, 464, 504, 526, 595, 606, 648, 654, 689, 788, 898, 939, 993, 1012, 1018, 1048, 1054, 1062, 1140, 1156, 1186, 1217, 1252, 1260, 1267, 1313, 1346, 1378, 1405, 1410, 1460, 1468, 1482, 1489, 1490, 1500, 1508, 1511, 1543, 1555, 1706, 1738, 3036, 3043, 3058, 3060, 3070, 3101, 3112, 3119, 3144, 3151, 3175, 3180, 3616
Zero-point energy: 129.6 kcal/mol
Entropy at 298.15 K (vibrations below 60 cm^-1 counted as 60): 510.6 J/(mol K)
Rotational constants (GHz): 1.752, 0.313, 0.303

CN(C)[C@H]1C[C@H](CO)CCC1=O, C9H17NO2:

Harmonic vibrations (cm^-1): 65, 77, 96, 106, 155, 189, 226, 240, 249, 257, 308, 338, 352, 384, 426, 441, 478, 526, 585, 638, 747, 765, 808, 848, 917, 929, 962, 990, 1006, 1028, 1060, 1070, 1106, 1121, 1130, 1141, 1146, 1174, 1199, 1210, 1246, 1263, 1279, 1287, 1297, 1317, 1334, 1354, 1359, 1368, 1402, 1412, 1444, 1451, 1471, 1477, 1491, 1499, 1502, 1508, 1516, 1522, 1524, 1775, 2947, 2956, 2959, 2996, 3032, 3036, 3041, 3049, 3052, 3081, 3086, 3090, 3095, 3125, 3126, 3131, 3866
Zero-point energy: 161.9 kcal/mol
Entropy at 298.15 K (vibrations below 60 cm^-1 counted as 60): 462.0 J/(mol K)
Rotational constants (GHz): 1.352, 0.694, 0.548

C=CCOC(=O)OCC#N, C6H7NO3:

Harmonic vibrations (cm^-1): 39, 47, 77, 94, 118, 240, 244, 323, 338, 364, 397, 497, 608, 695, 710, 806, 898, 928, 954, 960, 988, 1018, 1030, 1053, 1160, 1198, 1299, 1312, 1322, 1330, 1396, 1422, 1466, 1479, 1497, 1697, 1811, 2304, 3085, 3100, 3148, 3152, 3163, 3184, 3243
Zero-point energy: 80.3 kcal/mol
Entropy at 298.15 K (vibrations below 60 cm^-1 counted as 60): 423.8 J/(mol K)
Rotational constants (GHz): 4.518, 0.575, 0.565

C#C[C@H](N)c1nccc(N)c1OCCN, C10H14N4O:

Harmonic vibrations (cm^-1): 36, 61, 70, 90, 116, 152, 170, 195, 206, 222, 234, 262, 291, 318, 329, 359, 406, 439, 458, 516, 551, 554, 584, 632, 651, 656, 659, 677, 767, 790, 828, 839, 861, 894, 906, 944, 963, 974, 1013, 1023, 1070, 1094, 1117, 1132, 1149, 1213, 1225, 1257, 1282, 1304, 1311, 1334, 1346, 1372, 1406, 1415, 1437, 1470, 1498, 1516, 1529, 1622, 1635, 1662, 1672, 1684, 2171, 3012, 3029, 3075, 3083, 3101, 3169, 3190, 3463, 3467, 3486, 3506, 3565, 3594, 3680
Zero-point energy: 150.2 kcal/mol
Entropy at 298.15 K (vibrations below 60 cm^-1 counted as 60): 513.8 J/(mol K)
Rotational constants (GHz): 0.785, 0.503, 0.345